Reaction enthalpies from bond strengths, calculated (isolated molecules, 298.15 K, bond dissociation enthalpies in kJ/mol, ±2 kJ/mol)

C#Cc1cccc(C=CCC=O)c1 + O (water) → C#Cc1cccc(O)c1 + C=CCC=O: ΔH 54.4 kJ/mol
  broken: C-C in C#Cc1cccc(C=CCC=O)c1 489.0, O-H in O (water) 496.4
  formed: C-O in C#Cc1cccc(O)c1 466.7, C-H in C=CCC=O 464.3

C#Cc1cccc(C=CCNC(C)=O)c1 + CCl (chloromethane) → C (methane) + C#Cc1cccc(C=CCNC(C)=O)c1Cl: ΔH -14.4 kJ/mol
  broken: H-C in C#Cc1cccc(C=CCNC(C)=O)c1 477.5, C-Cl in CCl (chloromethane) 349.7
  formed: H-C in C (methane) 438.0, C-Cl in C#Cc1cccc(C=CCNC(C)=O)c1Cl 403.6

C#Cc1cccc(C=CCO)c1 + C (methane) → CC=CCO + C#Cc1ccccc1 (ethynylbenzene): ΔH 28.7 kJ/mol
  broken: C-C in C#Cc1cccc(C=CCO)c1 489.2, C-H in C (methane) 438.0
  formed: C-C in CC=CCO 426.3, C-H in C#Cc1ccccc1 (ethynylbenzene) 472.2